**Reaction energies (computed, isolated molecules, 298.15 K, from a machine-learned potential, ±0.8 kcal/mol)**

reaction: type | ΔH (kcal/mol)
NC(=O)c1cc(N)nc(C2CC2)c1 + [H][H] = CCCc1cc(C(N)=O)cc(N)n1: opening of the three-membered ring with hydrogen | -34.3
NC(=O)c1cc(N)nc(C2CC2)c1 + ClCl = NC(=O)c1cc(C2CC2)nc(N)c1Cl + Cl: chlorination of the aromatic ring | -25.4
NC(=O)c1cc(N)nc(C2CC2)c1 + [H][H] = CC(C)c1cc(C(N)=O)cc(N)n1: opening of the three-membered ring with hydrogen | -35.6
NC(=O)c1cc(N)nc(C2CC2)c1 + ClCl = NC(=O)c1cc(N)nc(C2CC2Cl)c1 + Cl: chlorination of a saturated carbon | -28.4
NC(=O)c1cc(N)nc(C2CC2)c1 + O = N + Nc1cc(C(=O)O)cc(C2CC2)n1: hydrolysis of the C(=O)-N bond | 2.3
NC(=O)c1cc(N)nc(C2CC2)c1 + O[N+](=O)[O-] = NC(=O)c1cc(N)nc(C2CC2)c1[N+](=O)[O-] + O: nitration of the aromatic ring with nitric acid | -23.9
NC(=O)c1cc(N)nc(C2CC2)c1 + ClCl = NC(=O)c1cc(N)nc(C2CC2)c1Cl + Cl: chlorination of the aromatic ring | -25.3
NC(=O)c1cc(N)nc(C2CC2)c1 + C = Cc1cc(N)nc(C2CC2)c1 + NC=O: exchange of groups with methane | 9.0
NC(=O)c1cc(O)cc(N)n1 + O = N + Nc1cc(O)cc(C(=O)O)n1: hydrolysis of the C(=O)-N bond | 3.2
NC(=O)c1cc(O)cc(N)n1 + ClCl = NC(=O)c1cc(O)c(Cl)c(N)n1 + Cl: chlorination of the aromatic ring | -29.5
NC(=O)c1cc(O)cc(N)n1 + O[N+](=O)[O-] = NC(=O)c1cc(O)c([N+](=O)[O-])c(N)n1 + O: nitration of the aromatic ring with nitric acid | -32.5
NC(=O)c1cc(O)cc(N)n1 + O[N+](=O)[O-] = NC(=O)c1nc(N)cc(O)c1[N+](=O)[O-] + O: nitration of the aromatic ring with nitric acid | -23.6
NC(=O)c1cc(O)cc(N)n1 + ClCl = NC(=O)c1nc(N)cc(O)c1Cl + Cl: chlorination of the aromatic ring | -24.4
NCc1cc(C(F)(F)F)cc(S)n1 + O[N+](=O)[O-] = NCc1cc(C(F)(F)F)c([N+](=O)[O-])c(S)n1 + O: nitration of the aromatic ring with nitric acid | -18.5
NCc1cc(C(F)(F)F)cc(S)n1 + ClCl = NCc1cc(C(F)(F)F)c(Cl)c(S)n1 + Cl: chlorination of the aromatic ring | -25.5
NCc1cc(C(F)(F)F)cc(S)n1 + ClCl = NC(Cl)c1cc(C(F)(F)F)cc(S)n1 + Cl: chlorination of a saturated carbon | -33.6
NCc1cc(C(F)(F)F)cc(S)n1 + O[N+](=O)[O-] = NCc1nc(S)cc(C(F)(F)F)c1[N+](=O)[O-] + O: nitration of the aromatic ring with nitric acid | -20.2
NCc1cc(C(F)(F)F)cc(S)n1 + C = CN + Cc1cc(C(F)(F)F)cc(S)n1: exchange of groups with methane | 4.2
NCc1cc(C(F)(F)F)cc(S)n1 + ClCl = NCc1nc(S)cc(C(F)(F)F)c1Cl + Cl: chlorination of the aromatic ring | -24.9
NCc1cc(C(F)(F)F)cc(S)n1 + C = Cc1cc(S)nc(CN)c1 + FC(F)F: exchange of groups with methane | 3.4
NCc1cc(C2CC2)cc(CO)n1 + ClCl = NCc1cc(C2CC2)cc(C(O)Cl)n1 + Cl: chlorination of a saturated carbon | -34.0
NCc1cc(C2CC2)cc(CO)n1 + C = CO + Cc1cc(C2CC2)cc(CN)n1: exchange of groups with methane | 6.6
NCc1cc(C2CC2)cc(CO)n1 + O[N+](=O)[O-] = NCc1nc(CO)cc(C2CC2)c1[N+](=O)[O-] + O: nitration of the aromatic ring with nitric acid | -25.0
NCc1cc(C2CC2)cc(CO)n1 + C = CN + Cc1cc(C2CC2)cc(CO)n1: exchange of groups with methane | 4.2
NCc1cc(C2CC2)cc(CO)n1 + ClCl = NCc1cc(C2CC2Cl)cc(CO)n1 + Cl: chlorination of a saturated carbon | -25.4
NCc1cc(C2CC2)cc(CO)n1 + [H][H] = CCCc1cc(CN)nc(CO)c1: opening of the three-membered ring with hydrogen | -35.3
NCc1cc(C2CC2)cc(CO)n1 = NCc1cc(C2CC2)cc(C=O)n1 + [H][H]: loss of hydrogen from the alcohol | 17.1
NCc1cc(C2CC2)cc(CO)n1 + ClCl = NCc1cc(C2CC2)c(Cl)c(CO)n1 + Cl: chlorination of the aromatic ring | -28.9
NCc1cc(C=O)cc(F)n1 + O[N+](=O)[O-] = NCc1cc(C=O)c([N+](=O)[O-])c(F)n1 + O: nitration of the aromatic ring with nitric acid | -18.0
NCc1cc(C=O)cc(F)n1 + CN = CN=Cc1cc(F)nc(CN)c1 + O: imine formation with methylamine | -7.0
NCc1cc(C=O)cc(F)n1 + C = C=O + Cc1cc(F)nc(CN)c1: exchange of groups with methane | 9.0
NCc1cc(C=O)cc(F)n1 + O[N+](=O)[O-] = NCc1nc(F)cc(C=O)c1[N+](=O)[O-] + O: nitration of the aromatic ring with nitric acid | -21.4
NCc1cc(C=O)cc(F)n1 + ClCl = NCc1cc(C=O)c(Cl)c(F)n1 + Cl: chlorination of the aromatic ring | -24.2
NCc1cc(C=O)cc(F)n1 + ClCl = NC(Cl)c1cc(C=O)cc(F)n1 + Cl: chlorination of a saturated carbon | -33.5
NCc1cc(C=O)cc(F)n1 + ClCl = NCc1nc(F)cc(C=O)c1Cl + Cl: chlorination of the aromatic ring | -25.7
NCc1cc(CN)nc(Cc2ccccc2)c1 + ClCl = NCc1cc(C(N)Cl)cc(Cc2ccccc2)n1 + Cl: chlorination of a saturated carbon | -33.5
NCc1cc(CN)nc(Cc2ccccc2)c1 + O[N+](=O)[O-] = NCc1cc(Cc2ccccc2)nc(CN)c1[N+](=O)[O-] + O: nitration of the aromatic ring with nitric acid | -26.3
NCc1cc(CN)nc(Cc2ccccc2)c1 + O[N+](=O)[O-] = NCc1cc(CN)nc(Cc2ccccc2[N+](=O)[O-])c1 + O: nitration of the aromatic ring with nitric acid | -29.6
NCc1cc(CN)nc(Cc2ccccc2)c1 + ClCl = NCc1cc(CN)nc(Cc2ccccc2Cl)c1 + Cl: chlorination of the aromatic ring | -30.1
NCc1cc(CN)nc(Cc2ccccc2)c1 + ClCl = NCc1cc(CN)nc(C(Cl)c2ccccc2)c1 + Cl: chlorination of a saturated carbon | -27.8
NCc1cc(CN)nc(Cc2ccccc2)c1 + ClCl = NCc1cc(Cc2ccccc2)nc(CN)c1Cl + Cl: chlorination of the aromatic ring | -29.1
NCc1cc(CN)nc(Cc2ccccc2)c1 + C = Cc1cc(CN)cc(CN)n1 + Cc1ccccc1: exchange of groups with methane | 2.8
NCc1cc(CN)nc(Cc2ccccc2)c1 + C = CN + Cc1cc(CN)nc(Cc2ccccc2)c1: exchange of groups with methane | 3.9
NCc1cc(CO)cc(N)n1 = NCc1cc(C=O)cc(N)n1 + [H][H]: loss of hydrogen from the alcohol | 16.1
NCc1cc(CO)cc(N)n1 + O[N+](=O)[O-] = NCc1cc(CO)c([N+](=O)[O-])c(N)n1 + O: nitration of the aromatic ring with nitric acid | -30.0
NCc1cc(CO)cc(N)n1 + O[N+](=O)[O-] = NCc1nc(N)cc(CO)c1[N+](=O)[O-] + O: nitration of the aromatic ring with nitric acid | -28.1
NCc1cc(CO)cc(N)n1 + ClCl = NCc1nc(N)cc(CO)c1Cl + Cl: chlorination of the aromatic ring | -28.9
NCc1cc(CO)cc(N)n1 + ClCl = NCc1cc(CO)c(Cl)c(N)n1 + Cl: chlorination of the aromatic ring | -29.8
NCc1cc(CO)cc(N)n1 + ClCl = NCc1cc(C(O)Cl)cc(N)n1 + Cl: chlorination of a saturated carbon | -32.7
NCc1cc(CO)cc(N)n1 + C = CN + Cc1cc(CO)cc(N)n1: exchange of groups with methane | 4.5
NCc1cc(CO)nc(C(F)(F)F)c1 = NCc1cc(C=O)nc(C(F)(F)F)c1 + [H][H]: loss of hydrogen from the alcohol | 17.9
NCc1cc(CO)nc(C(F)(F)F)c1 + O[N+](=O)[O-] = NCc1cc(CO)nc(C(F)(F)F)c1[N+](=O)[O-] + O: nitration of the aromatic ring with nitric acid | -19.2
NCc1cc(CO)nc(C(F)(F)F)c1 + C = CO + Cc1cc(CN)cc(C(F)(F)F)n1: exchange of groups with methane | 6.3
NCc1cc(CO)nc(C(F)(F)F)c1 + ClCl = NCc1cc(C(O)Cl)nc(C(F)(F)F)c1 + Cl: chlorination of a saturated carbon | -33.2
NCc1cc(CO)nc(C(F)(F)F)c1 + C = CN + Cc1cc(CO)nc(C(F)(F)F)c1: exchange of groups with methane | 4.1
NCc1cc(CO)nc(C(F)(F)F)c1 + ClCl = NCc1cc(CO)nc(C(F)(F)F)c1Cl + Cl: chlorination of the aromatic ring | -24.7
NCc1cc(CO)nc(C(F)(F)F)c1 + O[N+](=O)[O-] = NCc1cc(C(F)(F)F)nc(CO)c1[N+](=O)[O-] + O: nitration of the aromatic ring with nitric acid | -23.3
NCc1cc(CO)nc(C(F)(F)F)c1 + ClCl = NCc1cc(C(F)(F)F)nc(CO)c1Cl + Cl: chlorination of the aromatic ring | -28.0